Calculated positions (Å), relaxed molecules. Atoms in no particular order

17
C5H9NO2
C -1.34 -1.69 0.63
O 2.03 -0.39 0.93
C -0.16 -0.78 0.73
C -0.51 1.07 -0.84
H 1.17 2.33 -1.16
O -1.59 1.07 -1.38
N 0.99 -1.34 0.87
H -1.91 -1.45 -0.27
H 2.79 -0.95 1.08
H -1.03 -2.73 0.61
C 0.77 1.39 -1.56
H 0.58 1.49 -2.62
H 1.51 0.62 -1.36
H 0.43 1.24 1.11
H -1.33 0.95 1.12
H -2.01 -1.53 1.48
C -0.39 0.70 0.64

Bonds of each atom but hydrogen, with their lengths:
C1: C3 1.49, H8 1.09, H10 1.09, H16 1.09
O2: N7 1.41, H9 0.96
C3: C1 1.49, N7 1.29, C17 1.50
C4: O6 1.21, C11 1.50, C17 1.53
O6: C4 1.21
N7: O2 1.41, C3 1.29
C11: C4 1.50, H5 1.10, H12 1.08, H13 1.09
C17: C3 1.50, C4 1.53, H14 1.09, H15 1.08

Double bonds: C3=N7, C4=O6

C3=N7 Z: C17 and O2 on the same side

SMILES: CC(=O)C/C(C)=N\O

Atoms in the order of the SMILES: C11, C4, O6, C17, C3, C1, N7, O2

---

16
C8H6O2
H -2.41 -2.02 4.49
C 1.01 0.53 -2.17
C 1.51 -0.55 -4.51
H 0.06 -1.13 -1.24
C -0.70 0.43 2.26
C 0.17 0.60 0.11
O -0.45 -0.20 0.99
C 1.27 -0.07 -3.43
H 1.71 -0.98 -5.46
O 0.49 1.74 0.35
C -1.92 -1.32 3.85
C -1.37 -0.54 3.12
H -1.32 1.31 2.12
H 0.24 0.75 2.70
H 1.33 1.56 -2.02
C 0.40 -0.10 -1.16

Bonds of each atom but hydrogen, with their lengths:
C2: C8 1.42, H15 1.09, C16 1.34
C3: C8 1.21, H9 1.06
C5: O7 1.44, C12 1.46, H13 1.09, H14 1.09
C6: O7 1.34, O10 1.21, C16 1.47
O7: C5 1.44, C6 1.34
C8: C2 1.42, C3 1.21
O10: C6 1.21
C11: H1 1.07, C12 1.20
C12: C5 1.46, C11 1.20
C16: C2 1.34, H4 1.09, C6 1.47

Double bonds: C2=C16, C6=O10
Triple bonds: C3#C8, C11#C12

C2=C16 E: C8 and C6 on opposite sides

SMILES: C#C/C=C/C(=O)OCC#C

Atoms in the order of the SMILES: C3, C8, C2, C16, C6, O10, O7, C5, C12, C11

---

25
C11H10O4
H -0.76 -1.31 -2.21
O -0.50 1.25 3.82
H -0.07 0.29 -3.51
O -1.63 -0.67 4.06
C -0.50 -1.20 -1.17
H 1.44 -0.28 3.12
C 0.47 0.06 0.63
C 0.38 1.09 -2.94
C 0.16 -0.05 -0.72
O 1.35 3.25 -3.23
H 0.88 2.96 -5.43
H -2.27 -0.04 4.42
C -0.51 -2.08 1.07
C 0.82 2.27 -3.69
H 0.98 0.95 0.99
C 0.54 1.05 -1.61
C -0.83 -2.20 -0.27
C 0.15 -0.95 1.54
H 0.52 -1.76 3.49
H -0.77 -2.87 1.77
C -0.56 0.06 3.67
O 0.56 2.14 -5.01
C 0.49 -0.79 3.00
H -1.34 -3.09 -0.63
H 1.01 1.91 -1.15

Bonds of each atom but hydrogen, with their lengths:
O2: C21 1.20
O4: H12 0.97, C21 1.35
C5: H1 1.08, C9 1.40, C17 1.39
C7: C9 1.39, H15 1.09, C18 1.40
C8: H3 1.08, C14 1.47, C16 1.34
C9: C5 1.40, C7 1.39, C16 1.47
O10: C14 1.21
C13: C17 1.38, C18 1.39, H20 1.09
C14: C8 1.47, O10 1.21, O22 1.35
C16: C8 1.34, C9 1.47, H25 1.08
C17: C5 1.39, C13 1.38, H24 1.09
C18: C7 1.40, C13 1.39, C23 1.51
C21: O2 1.20, O4 1.35, C23 1.51
O22: H11 0.98, C14 1.35
C23: H6 1.08, C18 1.51, H19 1.09, C21 1.51

Double bonds: O2=C21, C8=C16, O10=C14
Aromatic bonds: C5:C9, C5:C17, C7:C9, C7:C18, C13:C17, C13:C18

C8=C16 E: C14 and C9 on opposite sides

SMILES: O=C(O)/C=C/c1cccc(CC(=O)O)c1

Atoms in the order of the SMILES: O10, C14, O22, C8, C16, C9, C5, C17, C13, C18, C23, C21, O2, O4, C7

---

19
C6H8F3NO
H 1.12 -2.59 0.62
H 2.76 -2.87 2.41
H -1.91 2.02 0.32
C -1.25 0.92 -2.52
C -0.25 1.46 -1.53
H -0.34 2.54 -1.53
H -0.81 -1.08 1.45
N -1.34 1.27 0.70
O 0.39 -0.08 0.11
H 0.74 1.18 -1.89
C 2.09 -2.02 2.39
C -0.47 0.91 -0.15
C 1.19 -1.87 1.42
H 0.40 -0.02 2.18
F -1.27 -0.41 -2.55
C 0.23 -0.74 1.38
F -2.49 1.33 -2.23
F -0.97 1.35 -3.76
H 2.17 -1.30 3.19

Bonds of each atom but hydrogen, with their lengths:
C4: C5 1.51, F15 1.33, F17 1.34, F18 1.34
C5: C4 1.51, H6 1.08, H10 1.09, C12 1.50
N8: H3 1.02, C12 1.27
O9: C12 1.34, C16 1.44
C11: H2 1.08, C13 1.33, H19 1.08
C12: C5 1.50, N8 1.27, O9 1.34
C13: H1 1.08, C11 1.33, C16 1.48
F15: C4 1.33
C16: H7 1.10, O9 1.44, C13 1.48, H14 1.09
F17: C4 1.34
F18: C4 1.34

Double bonds: N8=C12, C11=C13

SMILES: C=CCOC(=N)CC(F)(F)F

Atoms in the order of the SMILES: C11, C13, C16, O9, C12, N8, C5, C4, F18, F15, F17

---

29
C13H12ClNO2
C -1.06 -0.22 -1.19
C 2.06 0.84 0.52
H -0.12 -1.66 -2.47
C -1.30 -2.59 -0.93
H -0.64 0.63 -1.70
H 2.59 -2.23 -0.11
H -0.29 0.66 1.93
C 2.91 -0.30 -1.19
Cl -0.91 -4.19 -1.46
H -2.67 1.38 1.36
C -0.78 2.09 0.60
H 1.62 2.79 1.22
C -0.76 -1.50 -1.62
C -2.12 1.40 0.42
H 3.36 -0.57 -2.14
N 0.00 1.56 1.59
O -0.42 3.01 -0.11
C 2.55 -1.16 -0.21
C -1.88 -0.01 -0.07
O 2.03 -0.49 0.85
C -2.40 -1.11 0.59
H 1.86 1.59 2.51
C 2.59 1.01 -0.71
C -2.12 -2.41 0.17
H 2.71 1.95 -1.22
C 1.44 1.76 1.52
H -2.69 1.99 -0.30
H -3.04 -0.97 1.46
H -2.52 -3.26 0.69

Bonds of each atom but hydrogen, with their lengths:
C1: H5 1.08, C13 1.38, C19 1.40
C2: O20 1.37, C23 1.35, C26 1.49
C4: Cl9 1.73, C13 1.40, C24 1.38
C8: H15 1.09, C18 1.35, C23 1.43
Cl9: C4 1.73
C11: C14 1.52, N16 1.37, O17 1.22
C13: C1 1.38, H3 1.08, C4 1.40
C14: H10 1.09, C11 1.52, C19 1.51, H27 1.09
N16: H7 1.00, C11 1.37, C26 1.46
O17: C11 1.22
C18: H6 1.08, C8 1.35, O20 1.36
C19: C1 1.40, C14 1.51, C21 1.38
O20: C2 1.37, C18 1.36
C21: C19 1.38, C24 1.39, H28 1.09
C23: C2 1.35, C8 1.43, H25 1.08
C24: C4 1.38, C21 1.39, H29 1.07
C26: C2 1.49, H12 1.09, N16 1.46, H22 1.09

Double bond: C11=O17
Aromatic bonds: C1:C13, C1:C19, C2:O20, C2:C23, C4:C13, C4:C24, C8:C18, C8:C23, C18:O20, C19:C21, C21:C24

SMILES: O=C(Cc1ccc(Cl)cc1)NCc1ccco1

Atoms in the order of the SMILES: O17, C11, C14, C19, C1, C13, C4, Cl9, C24, C21, N16, C26, C2, C23, C8, C18, O20

---

15
C4H8BrFO
C -2.21 0.44 -0.37
H 0.08 0.14 -1.36
H 2.60 0.47 1.47
H 0.97 -1.36 1.15
C -0.07 -0.49 -0.49
F 2.04 1.46 -0.19
H -1.94 1.20 -1.10
O -1.06 -0.01 0.33
C 1.19 -0.69 0.32
H 1.95 -1.15 -0.31
H -2.71 -0.39 -0.87
H 0.94 1.13 1.46
C 1.70 0.62 0.87
H -2.88 0.88 0.38
Br -0.58 -2.25 -1.29

Bonds of each atom but hydrogen, with their lengths:
C1: H7 1.09, O8 1.42, H11 1.09, H14 1.10
C5: H2 1.08, O8 1.37, C9 1.51, Br15 2.00
F6: C13 1.39
O8: C1 1.42, C5 1.37
C9: H4 1.09, C5 1.51, H10 1.09, C13 1.51
C13: H3 1.09, F6 1.39, C9 1.51, H12 1.09
Br15: C5 2.00

C5 [C@H]: H2, Br15, C9 anticlockwise seen from O8

SMILES: CO[C@H](Br)CCF

Atoms in the order of the SMILES: C1, O8, C5, Br15, C9, C13, F6

---

19
C9H10
C 1.27 -2.39 0.17
C 2.20 -3.13 0.39
H -3.20 0.36 -0.66
H -0.81 -2.05 -0.17
H -2.05 2.31 0.45
C 0.22 -0.22 -0.26
C -1.01 0.59 -0.51
C 1.50 0.48 -0.20
C 1.64 1.81 -0.28
H -2.43 -0.76 0.54
H 2.61 2.27 -0.24
H 2.38 -0.14 -0.08
H -1.26 1.15 1.61
H -0.99 1.12 -1.45
H 0.78 2.46 -0.39
H 3.03 -3.77 0.59
C -2.36 0.15 -0.03
C 0.15 -1.56 -0.10
C -1.67 1.32 0.63

Bonds of each atom but hydrogen, with their lengths:
C1: C2 1.21, C18 1.42
C2: C1 1.21, H16 1.07
C6: C7 1.49, C8 1.46, C18 1.35
C7: C6 1.49, H14 1.08, C17 1.50, C19 1.51
C8: C6 1.46, C9 1.34, H12 1.08
C9: C8 1.34, H11 1.07, H15 1.08
C17: H3 1.07, C7 1.50, H10 1.08, C19 1.51
C18: C1 1.42, H4 1.08, C6 1.35
C19: H5 1.08, C7 1.51, H13 1.08, C17 1.51

Double bonds: C6=C18, C8=C9
Triple bond: C1#C2

C18=C6 Z: C1 and C8 on the same side

SMILES: C#C/C=C(\C=C)C1CC1

Atoms in the order of the SMILES: C2, C1, C18, C6, C8, C9, C7, C17, C19

---

30
C8H19NOS
H -1.61 1.23 1.19
S 0.55 -0.61 -1.99
H -0.12 1.99 -0.74
H -1.94 -3.62 -0.74
H -1.26 0.78 -2.65
O 0.99 -1.97 -2.40
H -0.64 -0.23 -3.97
H -1.70 -0.96 -2.72
H -0.93 -3.07 -1.90
C 0.73 -0.27 0.74
H 0.59 -0.89 1.64
H 2.68 1.39 1.69
H -1.09 -2.29 0.88
C -0.77 1.41 1.86
N -1.49 -2.79 -1.10
H 1.62 2.54 2.51
C 0.58 1.20 1.17
H 0.64 3.18 0.31
C -0.59 -2.25 -0.09
H 0.35 -2.81 0.00
C 0.69 2.14 -0.03
H -1.16 -0.19 -0.37
H 1.75 -0.45 0.41
H -0.85 2.44 2.21
C -0.93 -0.22 -2.93
C -0.24 -0.78 -0.33
H 1.65 0.85 3.02
H -0.87 0.75 2.72
C 1.70 1.51 2.16
H 1.64 2.00 -0.56

Bonds of each atom but hydrogen, with their lengths:
S2: O6 1.49, C25 1.80, C26 1.85
O6: S2 1.49
C10: H11 1.10, C17 1.54, H23 1.09, C26 1.53
C14: H1 1.09, C17 1.53, H24 1.09, H28 1.09
N15: H4 1.01, H9 1.02, C19 1.46
C17: C10 1.54, C14 1.53, C21 1.53, C29 1.53
C19: H13 1.09, N15 1.46, H20 1.10, C26 1.53
C21: H3 1.09, C17 1.53, H18 1.10, H30 1.10
C25: S2 1.80, H5 1.09, H7 1.08, H8 1.09
C26: S2 1.85, C10 1.53, C19 1.53, H22 1.09
C29: H12 1.09, H16 1.09, C17 1.53, H27 1.09

Double bond: S2=O6

C26 [C@@H]: H22, C19, C10 clockwise seen from S2

SMILES: C[S@](=O)[C@@H](CN)CC(C)(C)C

Atoms in the order of the SMILES: C25, S2, O6, C26, C19, N15, C10, C17, C14, C29, C21